Calculated geometry (gas phase, Å, at the energy minimum)

30
C9H12N6O3
O 1.0556 -0.3189 -2.4409
N -1.1553 -1.7435 -2.9841
C 2.4845 1.2555 -0.8607
C 0.2526 0.4861 3.0770
C -0.0945 0.8407 1.7469
H 2.8973 -0.1663 1.3979
H -0.2768 -1.5498 -3.4369
H -2.5238 0.4426 2.6765
N 1.1933 0.7585 -0.4370
C 0.5355 -0.0317 -1.3660
C -1.5152 -1.2370 -1.7820
H 3.3213 -0.3434 -1.5091
H -2.0685 2.1453 2.9493
H 2.7711 2.0492 -0.1779
C -2.3273 1.4013 2.1957
H 2.2004 -0.2858 3.8317
H -0.3651 0.5501 3.9540
N -0.7137 -0.4260 -1.0022
C 1.5581 0.0497 3.0387
C -2.2451 -2.4705 -3.3724
H 2.3851 1.6393 -1.8720
N -2.7183 -1.6095 -1.4404
H -1.1667 0.0107 -0.2064
O -1.2828 1.2794 1.2403
N -3.1871 -2.4071 -2.4747
H -2.2956 -3.0154 -4.2971
C 0.9953 0.5981 0.9451
N 1.9949 0.1048 1.7499
H -3.2051 1.7218 1.6461
O 3.4957 0.2718 -0.7894
SMILES: COc1cc[nH]c1N(CO)C(=O)Nc1nnc[nH]1

23
C9H8ClF3OS
H 2.1702 -0.6579 1.9756
F 0.6199 -2.3277 -3.4972
Cl -1.8606 4.2256 0.5274
S 0.5766 -2.2143 1.2747
C -0.2139 2.3113 -0.4248
F -1.2638 -2.9574 -2.6562
C -0.8741 2.8129 0.6858
H -0.3206 2.7971 -1.3830
C 0.5794 1.1764 -0.2836
O 0.4035 -2.2670 -1.3519
H 2.2072 -0.8097 0.2186
C 0.7139 0.5445 0.9498
H 1.0951 0.7784 -1.1477
F -0.7394 -0.8772 -2.6682
C 1.5524 -0.6901 1.0790
H -0.9399 -1.1495 -0.2361
C 0.0318 1.0650 2.0508
H -1.1505 -2.9225 -0.1330
C -0.4291 -2.1097 -0.1836
C -0.2380 -2.1108 -2.5181
C -0.7577 2.1987 1.9284
H -1.2796 2.6077 2.7806
H 0.1171 0.5763 3.0126
SMILES: FC(F)(F)OCSCc1ccc(Cl)cc1

19
C6H8N4O
C 1.0623 0.2603 -0.2931
C 0.7999 -1.2064 -0.3545
H -0.1939 -1.4496 1.5649
H -2.9700 -0.7809 -1.2187
H 0.6029 -1.4859 -1.3874
H -0.6495 -2.6422 0.3402
N -1.8915 1.3625 1.4178
C -1.7291 0.3653 0.8420
C 1.5650 2.2972 0.2889
H 1.6705 -1.7653 -0.0122
N -1.9622 -0.8347 -1.1678
C 1.7500 1.0193 0.6920
N -1.6045 -0.8148 0.2089
N 0.5214 1.0381 -1.2002
H 1.8737 3.2492 0.6817
C -0.4065 -1.5947 0.5066
H -1.5597 -0.0228 -1.6297
O 0.8405 2.3384 -0.8360
H 2.2806 0.6671 1.5569
SMILES: N#CN(N)CCc1ccon1

27
C10H11NO4S
O -0.6546 1.5906 1.4390
O -1.7237 -2.3564 3.9836
H 1.5238 -1.8623 -1.0445
H 0.5789 -1.2483 0.9077
C 0.7148 1.4291 -1.0867
H 0.2715 2.1931 -0.4682
C -2.7689 -1.5755 1.7308
C 1.0057 3.1167 -2.8619
H -3.2652 -2.5353 1.6076
N 0.4411 -0.2725 0.6785
C 0.8476 0.1265 -0.6072
H 0.3408 -0.5086 3.4353
O -0.4303 -2.7039 1.8946
C 1.1564 1.7268 -2.3737
H -3.4062 -0.8850 2.2758
O 1.3487 3.4917 -3.9592
H -1.2350 0.3145 3.4830
H 2.0569 1.0238 -4.1810
C 1.8572 -0.5396 -2.7023
C -0.2739 0.4448 1.5829
C -0.5746 -0.3006 2.8788
S -1.3262 -1.9021 2.6885
C 1.7268 0.7523 -3.1890
H 2.2977 -1.3122 -3.3155
H 0.5457 3.8158 -2.1417
C 1.4215 -0.8521 -1.4203
H -2.4766 -1.1712 0.7651
SMILES: CS(=O)(=O)CC(=O)Nc1cccc(C=O)c1

33
C13H18N2
N 0.6200 -1.6396 -0.4965
C -0.9413 0.1304 -3.2119
H 2.1065 2.2222 2.1975
H -1.5873 -1.8551 -3.1668
C -0.6524 0.8107 0.8555
C 0.2812 -2.3126 0.7505
H 0.3990 3.4442 3.4710
H 0.7851 -2.5415 -3.7540
H -3.1291 3.1832 2.8243
H 1.0427 -3.0478 1.0413
H -0.0849 -3.2798 -1.5325
H 1.3849 -1.0589 -3.0240
H -1.9428 4.0081 3.6408
H 1.6721 -3.1166 -1.5890
H -0.9514 0.0888 0.1085
N -2.2332 3.1154 3.2780
H 2.6094 -1.0653 -0.9472
H 0.1832 -1.5826 1.5496
C 1.7198 -0.7681 -0.3946
C 0.7132 1.0398 1.0738
H 2.7410 0.8582 0.3467
C 0.0985 2.7065 2.7377
H -0.6727 -2.8258 0.6336
H -2.6661 1.3196 1.3717
C 1.7750 0.3679 0.3233
C -1.2575 2.4647 2.5173
C 1.0596 2.0097 2.0208
C 0.6062 -1.8201 -2.9527
C -0.7359 -1.1823 -3.1274
H -1.9343 0.5395 -3.3285
C -1.6173 1.5117 1.5613
C 0.7255 -2.5539 -1.6195
H -0.1166 0.8294 -3.1584
SMILES: C=CCCN(C)/C=C\c1ccc(N)cc1

43
C15H22FNO4
C 0.7831 -1.2187 -0.5685
O -1.4330 3.2935 -1.0519
C 3.2340 -3.8624 -0.5508
H 1.0201 -2.6836 1.8399
C 1.6872 -3.4085 1.3778
H 0.5312 1.8473 3.9128
C -4.2872 0.9769 -2.6711
C -0.2032 -0.8836 -1.5054
O 1.4393 -2.3755 -0.8000
C 0.2679 0.8446 0.6112
C 0.6185 1.7825 1.7500
C -1.9855 0.5716 -2.4742
H 3.0288 -1.9882 0.4564
C 1.0080 -0.3383 0.4767
C -0.7237 1.1309 -0.3241
H 2.3059 2.6772 0.7171
C -1.5328 2.3919 -0.2318
H 0.9045 0.2514 3.2635
H 2.2968 2.9407 2.4650
H 2.6008 -4.6759 -0.9017
H -4.1421 1.8480 -3.3081
H -1.4102 2.3894 -2.7125
H 2.7558 1.3707 1.8138
H 2.4181 -3.7262 2.1209
H -2.1022 -0.2815 -3.1435
N -2.3488 2.4891 0.8468
F -0.4037 -1.7370 -2.5188
H -0.7437 0.8683 3.1793
C 0.3066 1.1503 3.1054
H -2.6087 1.6478 1.3278
O -3.1937 0.8014 -1.7866
C 2.0817 2.2174 1.6785
H 1.0988 -4.2742 1.0766
H 0.0073 2.6782 1.6527
H -4.4182 0.0918 -3.2996
H 1.7722 -0.5565 1.2069
C 2.3947 -2.8303 0.1670
H -3.0057 3.2504 0.8420
C -0.9529 0.2663 -1.4128
H 3.7373 -3.4195 -1.4070
H -5.1700 1.1136 -2.0540
H 3.9829 -4.2701 0.1264
O -1.6162 1.6383 -3.2922
SMILES: CO[C@@H](O)c1c(F)c(OC(C)C)cc(C(C)C)c1C(N)=O